# Geometry (calculated, isolated molecules, Å, at the energy minimum)

## C/C=C\C(=O)CBr, C5H7BrO

Rotational constants (GHz): 3.884, 0.797, 0.720

14
C5H7BrO
C -0.967 -1.274 -1.600
C -0.990 0.142 -1.131
C -0.363 0.669 -0.069
C 0.477 -0.079 0.887
O 0.534 -1.290 0.959
C 1.277 0.756 1.867
Br 2.533 1.891 0.913
H -0.927 -1.303 -2.688
H -1.890 -1.774 -1.300
H -0.139 -1.832 -1.179
H -1.582 0.829 -1.728
H -0.451 1.732 0.112
H 0.637 1.425 2.437
H 1.852 0.109 2.518

## C/C=C/C(=O)CC(F)F, C6H8F2O

Rotational constants (GHz): 3.204, 0.732, 0.653

17
C6H8F2O
C 1.685 -2.023 -1.603
C 0.871 -0.980 -0.915
C 0.745 -0.878 0.413
C -0.036 0.163 1.104
O -0.048 0.219 2.319
C -0.793 1.188 0.279
C -1.793 1.944 1.112
F -2.843 1.136 1.407
F -2.285 2.985 0.385
H 2.135 -2.710 -0.890
H 2.479 -1.561 -2.191
H 1.067 -2.594 -2.297
H 0.364 -0.266 -1.553
H 1.246 -1.573 1.076
H -1.324 0.721 -0.549
H -0.079 1.898 -0.142
H -1.391 2.330 2.044

## C/C=C\C(=O)CCC#N, C7H9NO

Rotational constants (GHz): 6.440, 0.618, 0.573

18
C7H9NO
C 1.560 2.406 1.250
C 1.135 2.199 -0.165
C 0.526 1.129 -0.697
C 0.141 -0.100 0.029
O 0.529 -0.387 1.146
C -0.796 -1.023 -0.725
C -1.123 -2.270 0.086
C -2.047 -3.146 -0.632
N -2.779 -3.822 -1.217
H 2.645 2.309 1.323
H 1.115 1.683 1.923
H 1.311 3.419 1.565
H 1.341 3.021 -0.843
H 0.260 1.155 -1.746
H -0.334 -1.288 -1.678
H -1.704 -0.470 -0.974
H -0.213 -2.822 0.313
H -1.566 -1.993 1.042

## C/C=C/C(=O)CCl, C5H7ClO

Rotational constants (GHz): 3.560, 1.136, 0.900

14
C5H7ClO
C 1.700 0.178 -1.882
C 1.206 0.103 -0.479
C -0.082 0.029 -0.131
C -0.478 -0.026 1.293
O 0.313 0.031 2.212
C -1.962 -0.108 1.601
Cl -2.743 -1.435 0.705
H 2.303 1.074 -2.026
H 0.879 0.190 -2.595
H 2.343 -0.674 -2.105
H 1.940 0.106 0.320
H -0.866 0.005 -0.877
H -2.096 -0.285 2.661
H -2.456 0.815 1.305

## C/C=C/C(=O)CO, C5H8O2

Rotational constants (GHz): 9.140, 1.183, 1.061

15
C5H8O2
C -1.250 -1.261 -2.141
C -0.645 -1.065 -0.795
C -0.121 0.083 -0.353
C 0.460 0.189 0.998
O 0.503 -0.733 1.791
C 1.031 1.531 1.394
O 1.546 1.503 2.691
H -1.218 -0.349 -2.733
H -2.287 -1.583 -2.048
H -0.724 -2.049 -2.682
H -0.625 -1.913 -0.119
H -0.107 0.968 -0.978
H 0.237 2.281 1.303
H 1.809 1.796 0.669
H 1.392 0.601 3.004